Reaction thermochemistry (computed, gas phase, 298.15 K, from a machine-learned potential, ±0.6 kcal/mol)

| reaction | type | reaction enthalpy (kcal/mol) | Gibbs energy of reaction (kcal/mol) |
| --- | --- | --- | --- |
| N#CCC(=S)OCO + methane (C) = acetonitrile (CC#N) + CC(=S)OCO | exchange of groups with methane | -3.4 | -4.9 |
| N#CCC(=S)OCO + chlorine (ClCl) = N#CC(Cl)C(=S)OCO + hydrogen chloride (Cl) | chlorination of a saturated carbon | -20.2 | -19.7 |